Reaction energies, computed (gas phase, 298.15 K, ±0.7 kcal/mol)

reaction: type | heat of reaction (kcal/mol) | Gibbs energy of reaction (kcal/mol)
- CCC1CCC(=O)C(NC(C)=O)C1 + O = CCC1CCC(O)(O)C(NC(C)=O)C1: hydration of the carbonyl group | -7.7 | 4.4
- CCC1CCC(=O)C(NC(C)=O)C1 + [H][H] = CCC1CCC(O)C(NC(C)=O)C1: hydrogenation of the C=O bond | -14.1 | -5.2
- CCC1CCC(=O)C(NC(C)=O)C1 + ClCl = CCC1CC(Cl)C(=O)C(NC(C)=O)C1 + Cl: chlorination of a saturated carbon | -27.9 | -27.2
- CCC1CCC(=O)C(NC(C)=O)C1 + CN = CCC1CCC(=NC)C(NC(C)=O)C1 + O: imine formation with methylamine | -1.3 | -0.1
- CCC1CCC(=O)C(O)C1 + ClCl = O=C1CCC(CCCl)CC1O + Cl: chlorination of a saturated carbon | -28.9 | -28.1
- CCC1CCC(=O)C(O)C1 + [H][H] = CCC1CCC(O)C(O)C1: hydrogenation of the C=O bond | -14.8 | -6.0
- CCC1CCC(=O)C(O)C1 + CO = CCC1CCC(O)(OC)C(O)C1: addition of methanol to the carbonyl group | -8.9 | 4.5
- CCC1CCC(=O)C(O)C1 + C = CC + CC1CCC(=O)C(O)C1: exchange of groups with methane | 2.2 | 1.4